One bond to hydrogen stretched or pressed, calculated positions (Å) and forces (kJ/mol/Å, ±0.9). Atoms in the order of the SMILES, hydrogens last

| molecule | bond | relaxed length (Å) | length (Å) | force on H, away from its neighbour (kJ/mol/Å) | energy above the relaxed shape (kJ/mol) |
| --- | --- | --- | --- | --- | --- |
| CC(=O)/C(C)=C\c1ccc([N+](=O)[O-])cc1 | C1–H18 | 1.086 | 0.999 | 368.5 | 14.8 |
| C=CC[C@@H](CCCO)C(=O)O | C7–H22 | 1.091 | 1.199 | -252.6 | 15.2 |
| COCCCN | C5–H15 | 1.089 | 1.197 | -254.2 | 15.3 |
| N#Cc1ccc(/C=C\[C@@H](C=O)c2ccco2)cc1 | C15–H27 | 1.074 | 1.397 | -489.4 | 106.3 |

CC(=O)/C(C)=C\c1ccc([N+](=O)[O-])cc1

{"atoms": ["C", "C", "O", "C", "C", "C", "C", "C", "C", "C", "N", "O", "O", "C", "C", "H", "H", "H", "H", "H", "H", "H", "H", "H", "H", "H"],
 "positions": [[-1.57, -2.037, 0.058], [-2.293, -0.718, 0.12], [-3.152, -0.488, 0.944], [-2.004, 0.285, -0.963], [-3.195, 0.628, -1.808], [-0.802, 0.848, -1.151], [0.4, 0.654, -0.328], [1.656, 0.648, -0.946], [2.815, 0.455, -0.21], [2.705, 0.283, 1.161], [3.926, 0.08, 1.95], [3.803, -0.059, 3.158], [4.989, 0.057, 1.348], [1.483, 0.312, 1.814], [0.332, 0.504, 1.062], [-1.957, -2.592, -0.798], [-0.503, -1.898, -0.101], [-1.74, -2.557, 0.894], [-3.59, -0.259, -2.305], [-3.988, 1.023, -1.173], [-2.938, 1.367, -2.563], [-0.69, 1.529, -1.989], [1.72, 0.782, -2.017], [3.787, 0.436, -0.676], [1.445, 0.197, 2.885], [-0.623, 0.563, 1.564]],
 "forces": [[59.6, 181.3, -291.5], [6.9, 3.0, -12.9], [-3.0, -1.1, 4.7], [-4.0, 2.2, 0.8], [0.4, -2.6, 0.7], [2.2, 1.7, -1.2], [1.0, 0.6, -1.1], [-0.6, -0.9, 0.9], [1.3, -0.6, -2.5], [-2.0, 1.1, 2.0], [-3.0, -1.6, -1.6], [1.3, 0.4, 0.6], [2.0, 0.6, 0.9], [1.7, -0.7, -1.0], [0.2, -0.2, 1.1], [1.5, 3.6, -4.8], [-1.2, 2.6, -4.8], [-62.5, -191.6, 308.5], [-0.2, 0.7, 0.6], [-0.2, 0.0, 0.0], [0.4, 1.3, -1.1], [-0.2, -1.1, 0.6], [0.2, 0.7, 0.0], [-1.1, 0.3, 0.7], [0.3, 0.2, 0.1], [-1.0, 0.2, 0.0]]}

C=CC[C@@H](CCCO)C(=O)O

{"atoms": ["C", "C", "C", "C", "C", "C", "C", "O", "C", "O", "O", "H", "H", "H", "H", "H", "H", "H", "H", "H", "H", "H", "H", "H", "H"],
 "positions": [[0.098, -3.882, 0.399], [0.892, -2.881, 0.023], [0.422, -1.682, -0.74], [0.499, -0.391, 0.086], [0.078, 0.817, -0.749], [0.135, 2.132, 0.016], [-0.251, 3.324, -0.841], [-1.562, 3.218, -1.375], [-0.417, -0.529, 1.278], [-1.611, -0.671, 1.213], [0.242, -0.472, 2.452], [-0.955, -3.883, 0.148], [0.477, -4.721, 0.964], [1.941, -2.903, 0.298], [1.031, -1.542, -1.635], [-0.612, -1.826, -1.059], [1.516, -0.25, 0.456], [-0.934, 0.653, -1.121], [0.736, 0.875, -1.62], [-0.532, 2.09, 0.883], [1.144, 2.297, 0.405], [0.473, 3.398, -1.794], [-0.141, 4.249, -0.268], [-2.18, 3.172, -0.642], [-0.427, -0.588, 3.141]],
 "forces": [[0.6, -1.0, 0.7], [-1.6, 0.7, -2.2], [-2.7, -3.6, 1.3], [1.0, 1.0, 1.6], [-1.9, -0.1, -0.1], [6.3, 1.4, -12.3], [131.4, 9.5, -179.9], [10.4, 1.2, -2.7], [1.3, 1.1, -3.2], [-1.2, 0.2, 0.5], [-3.3, -0.4, 4.9], [-0.4, 0.4, -0.1], [0.0, 0.6, -0.3], [1.3, 0.2, 0.8], [0.8, 0.5, -0.8], [1.8, 0.4, 0.2], [-0.5, -0.7, 0.1], [1.0, 0.2, 0.2], [-0.5, 0.9, 0.7], [-1.5, 0.9, -0.4], [-0.2, 0.6, 0.5], [-152.1, -14.6, 201.1], [4.8, 0.5, -8.8], [1.9, 0.0, 0.8], [3.2, -0.2, -2.6]]}

COCCCN

{"atoms": ["C", "O", "C", "C", "C", "N", "H", "H", "H", "H", "H", "H", "H", "H", "H", "H", "H"],
 "positions": [[1.233, 1.453, 1.803], [1.133, 0.409, 0.867], [0.394, 0.803, -0.273], [0.262, -0.393, -1.187], [-0.594, -1.497, -0.587], [-1.979, -1.046, -0.448], [0.245, 1.759, 2.163], [1.821, 1.087, 2.64], [1.731, 2.327, 1.37], [-0.597, 1.156, 0.029], [0.913, 1.624, -0.783], [-0.175, -0.066, -2.135], [1.259, -0.78, -1.407], [-0.495, -2.401, -1.198], [-0.179, -1.756, 0.506], [-2.514, -1.707, 0.098], [-2.422, -0.995, -1.357]],
 "forces": [[2.5, 0.4, -0.9], [0.1, 2.3, 0.0], [1.3, 0.7, 2.3], [2.9, -5.6, 9.7], [75.3, -46.9, 206.0], [4.9, -3.4, 9.8], [-0.3, -0.1, -0.6], [-0.9, 0.5, -0.4], [-1.0, -1.0, 1.0], [-0.6, 0.1, 0.1], [0.7, 0.4, -0.5], [-2.5, -0.6, 0.2], [-1.1, 0.2, 0.1], [3.0, -2.1, 9.2], [-87.0, 54.3, -232.6], [0.9, 1.1, -1.5], [1.7, -0.2, -1.8]]}

N#Cc1ccc(/C=C\[C@@H](C=O)c2ccco2)cc1

{"atoms": ["N", "C", "C", "C", "C", "C", "C", "C", "C", "C", "O", "C", "C", "C", "C", "O", "C", "C", "H", "H", "H", "H", "H", "H", "H", "H", "H", "H", "H"],
 "positions": [[1.298, -6.164, -1.372], [0.967, -5.179, -0.861], [0.563, -3.958, -0.227], [-0.326, -3.097, -0.87], [-0.711, -1.912, -0.259], [-0.211, -1.565, 1.001], [-0.577, -0.323, 1.697], [-0.76, 0.897, 1.172], [-0.61, 1.281, -0.277], [-1.996, 1.403, -0.902], [-2.445, 0.602, -1.682], [0.116, 2.574, -0.427], [1.188, 2.955, -1.165], [1.385, 4.35, -0.897], [0.416, 4.705, -0.022], [-0.374, 3.635, 0.278], [0.656, -2.455, 1.647], [1.052, -3.636, 1.042], [-0.721, -3.362, -1.84], [-1.424, -1.273, -0.761], [-0.655, -0.408, 2.774], [-1.012, 1.708, 1.845], [-0.067, 0.516, -0.828], [-2.581, 2.281, -0.582], [1.764, 2.321, -1.815], [2.145, 4.994, -1.3], [0.08, 5.906, 0.608], [1.032, -2.207, 2.631], [1.732, -4.311, 1.541]],
 "forces": [[0.7, -2.5, -1.2], [-0.8, 2.5, 1.7], [1.1, 0.0, 1.4], [-1.8, 1.1, -2.2], [-1.7, 0.1, -0.9], [-0.2, -1.8, -0.9], [-1.0, 4.2, -1.3], [0.5, -4.0, 2.8], [-0.4, 4.3, 1.2], [-1.3, -3.8, -2.1], [0.6, 1.8, 0.9], [8.5, -2.5, -7.4], [-8.9, -1.4, 6.6], [10.9, 20.7, -2.7], [-122.4, 369.3, 208.5], [-5.0, 32.2, 14.3], [1.9, 1.2, 2.2], [0.7, -1.8, -0.3], [0.9, 0.2, 1.1], [0.9, -1.0, 0.2], [0.0, -0.2, 0.9], [-0.2, -0.2, -0.6], [0.8, -0.8, -1.3], [-0.4, 1.4, 0.7], [1.4, 1.8, -0.5], [-0.4, 0.0, 0.5], [116.7, -421.3, -219.9], [-0.4, -0.6, -1.4], [-0.8, 0.8, 0.0]]}